Reaction enthalpies from bond strengths, calculated (gas phase, 298.15 K, bond dissociation enthalpies in kcal/mol, from a machine-learned potential, ±0.5 kcal/mol)

C=CCOC(C=C)C1CCC1 + water, O → C=CCOC(O)C=C + cyclobutane, C1CCC1: ΔH 8.6 kcal/mol
  broken: C-C in C=CCOC(C=C)C1CCC1 73.6, O-H in water, O 118.6
  formed: C-O in C=CCOC(O)C=C 83.8, C-H in cyclobutane, C1CCC1 99.8